Computed reaction enthalpies from bond strengths (gas phase, 298.15 K, bond dissociation enthalpies in kJ/mol, from a machine-learned potential, ±1.9 kJ/mol)

Nc1cc(Br)no1 + S (hydrogen sulfide) → Sc1cc(Br)no1 + N (ammonia)
Broken: C-N in Nc1cc(Br)no1 474, S-H in S (hydrogen sulfide) 380
Formed: C-S in Sc1cc(Br)no1 390, N-H in N (ammonia) 449
ΔH = 854 - 839 = 15 kJ/mol